## Conformers, computed (gas phase, atoms numbered as in the SMILES, hydrogens last, from a machine-learned potential, ±0.1 kcal/mol)

### C#C[C@]1([C@H](O)N2CC[C@H](F)[C@H]2C)CCN[C@@]1(Br)C#CF

| conformer | shape | energy above the lowest (kcal/mol) |
| --- | --- | --- |
| 1 | C2-C3-C4-O5 -163°; C3-C4-O5-H23 -55°; C3-C4-N6-C7 171°; hydrogen bond O5-H···N15 2.04 Å | 0.00 |
| 2 | C2-C3-C4-O5 -65°; C3-C4-O5-H23 53°; C3-C4-N6-C7 74° | 0.04 |
| 3 | C2-C3-C4-O5 40°; C3-C4-O5-H23 -39°; C3-C4-N6-C7 69° | 0.25 |
| 4 | C2-C3-C4-O5 44°; C3-C4-O5-H23 -169°; C3-C4-N6-C7 47° | 0.44 |

### C#C[C@]1([C@H](O)N2CC[C@H](F)[C@@H]2C)CCN[C@]1(Br)C#CF

| conformer | shape | energy above the lowest (kcal/mol) |
| --- | --- | --- |
| 1 | C2-C3-C4-O5 47°; C3-C4-O5-H23 -45°; C3-C4-N6-C7 70° | 0.00 |
| 2 | C2-C3-C4-O5 55°; C3-C4-O5-H23 69°; C3-C4-N6-C7 74° | 1.93 |
| 3 | C2-C3-C4-O5 -162°; C3-C4-O5-H23 -56°; C3-C4-N6-C7 96° | 3.39 |
| 4 | C2-C3-C4-O5 -59°; C3-C4-O5-H23 56°; C3-C4-N6-C7 82°; hydrogen bond N15-H···N6 2.25 Å | 7.48 |
| 5 | C2-C3-C4-O5 72°; C3-C4-O5-H23 -72°; C3-C4-N6-C7 -42° | 8.32 |

### C#C[C@]1([C@H](O)N2CC[C@@H](F)[C@@H]2C)CCN[C@]1(Br)C#CF

| conformer | shape | energy above the lowest (kcal/mol) |
| --- | --- | --- |
| 1 | C2-C3-C4-O5 49°; C3-C4-O5-H23 -49°; C3-C4-N6-C7 69° | 0.00 |
| 2 | C2-C3-C4-O5 60°; C3-C4-O5-H23 -178°; C3-C4-N6-C7 82° | 1.45 |
| 3 | C2-C3-C4-O5 -162°; C3-C4-O5-H23 -59°; C3-C4-N6-C7 94° | 3.24 |
| 4 | C2-C3-C4-O5 51°; C3-C4-O5-H23 -174°; C3-C4-N6-C7 -99° | 3.79 |

### C#C[C@]1([C@H](O)N2CC[C@@H](F)[C@@H]2C)CCN[C@@]1(Br)C#CF

| conformer | shape | energy above the lowest (kcal/mol) |
| --- | --- | --- |
| 1 | C2-C3-C4-O5 49°; C3-C4-O5-H23 -43°; C3-C4-N6-C7 70° | 0.00 |
| 2 | C2-C3-C4-O5 -60°; C3-C4-O5-H23 54°; C3-C4-N6-C7 -146° | 0.16 |
| 3 | C2-C3-C4-O5 46°; C3-C4-O5-H23 -39°; C3-C4-N6-C7 69° | 0.38 |
| 4 | C2-C3-C4-O5 52°; C3-C4-O5-H23 -38°; C3-C4-N6-C7 -163° | 2.42 |